Distorted molecules, computed positions (Å), relaxed positions (Å), forces (eV/Å, ±0.009) and work on the way back, half of force times distance (eV). Atoms in the order of the SMILES, hydrogens last

CC(=O)C[C@@H](CC=O)OC(F)(F)F

22
positions, relaxed positions, forces, work
C 0.720 1.243 2.574 0.732 1.271 2.463 4.157 -2.453 -5.560 0.299
C 0.718 1.462 0.943 0.685 1.427 0.971 -4.259 -3.285 3.914 0.183
O 1.607 1.788 0.285 1.624 1.853 0.331 4.160 1.886 -2.110 0.048
C -0.574 1.014 0.255 -0.595 1.014 0.268 -2.279 2.241 -0.282 0.022
C -0.491 -0.239 -0.530 -0.430 -0.288 -0.506 0.987 -2.494 -0.601 0.084
C 0.620 -0.296 -1.620 0.612 -0.259 -1.606 -1.822 4.402 0.879 0.095
C 0.171 0.684 -2.765 0.234 0.628 -2.757 6.763 -3.456 -0.939 0.306
O -0.842 1.208 -2.879 -0.824 1.202 -2.854 -4.581 2.379 -0.154 -0.050
O -0.120 -1.234 0.452 -0.024 -1.299 0.458 1.552 -2.014 1.131 0.143
C -0.771 -2.462 0.462 -0.763 -2.410 0.470 1.175 4.124 2.499 0.122
F -0.749 -3.001 -0.693 -0.780 -3.031 -0.718 -0.397 -1.622 -1.334 0.047
F -2.018 -2.076 0.806 -2.043 -2.172 0.788 -0.518 -2.117 0.121 0.107
F -0.192 -3.277 1.411 -0.263 -3.240 1.366 -1.377 1.373 -1.761 0.114
H -0.001 1.808 2.847 -0.069 1.853 2.919 -4.722 3.784 2.524 0.337
H 1.690 1.575 2.820 1.694 1.594 2.845 0.890 0.207 0.953 0.016
H 0.522 0.208 2.753 0.554 0.225 2.715 0.015 -0.562 0.136 -0.007
H -0.862 1.823 -0.468 -0.871 1.792 -0.442 0.405 -0.517 0.524 0.013
H -1.457 0.974 0.942 -1.405 0.882 0.984 0.905 -0.242 -0.283 0.029
H -1.426 -0.634 -0.967 -1.397 -0.563 -0.923 0.136 1.080 0.093 0.042
H 1.568 0.085 -1.226 1.579 0.070 -1.223 -0.165 -0.287 -0.138 0.001
H 0.708 -1.241 -1.995 0.753 -1.268 -2.002 0.306 -2.454 -1.038 0.044
H 1.015 0.767 -3.623 0.996 0.720 -3.548 -1.332 0.029 1.427 0.065

Sum of the work: 2.059 eV. Energy above the relaxed shape: 2.072 eV

O=C[C@@H]1C(=O)OC[C@@H]1C(F)(F)F

17
positions, relaxed positions, forces, work
O -1.335 -2.704 -0.622 -1.335 -2.704 -0.622 0.006 -0.016 0.046 0.000
C -0.962 -1.595 -0.903 -0.962 -1.595 -0.903 -0.006 -0.010 -0.095 0.000
C -0.888 -0.487 0.133 -0.888 -0.487 0.133 -0.034 -0.005 0.037 0.000
C -1.459 0.821 -0.395 -1.459 0.821 -0.395 0.000 0.086 -0.155 0.000
O -2.356 0.954 -1.170 -2.356 0.954 -1.170 0.054 -0.046 0.102 0.000
O -0.792 1.861 0.158 -0.792 1.861 0.158 0.044 -0.050 0.100 0.000
C 0.237 1.394 1.036 0.237 1.394 1.036 -0.064 0.101 -0.052 0.000
C 0.488 -0.073 0.663 0.488 -0.073 0.663 -0.431 0.584 -0.825 0.000
C 1.594 -0.193 -0.363 1.594 -0.193 -0.363 0.502 0.571 -1.799 0.000
F 1.219 0.676 -1.823 1.306 0.476 -1.486 1.034 -2.561 4.276 1.022
F 2.741 0.297 0.114 2.741 0.297 0.114 -1.031 0.016 -1.097 0.000
F 1.811 -1.466 -0.698 1.811 -1.466 -0.698 -0.288 1.393 -0.458 0.000
H -0.672 -1.323 -1.928 -0.672 -1.323 -1.928 0.017 0.043 0.014 0.000
H -1.507 -0.801 0.975 -1.507 -0.801 0.975 0.011 -0.008 0.013 0.000
H -0.113 1.474 2.063 -0.113 1.474 2.063 0.002 -0.030 0.016 0.000
H 1.107 2.028 0.898 1.107 2.028 0.898 -0.003 -0.006 -0.021 0.000
H 0.799 -0.662 1.523 0.799 -0.662 1.523 0.184 -0.065 -0.104 0.000

Sum of the work: 1.022 eV. Energy above the relaxed shape: 1.502 eV